# Bond lengths and angles, calculated (isolated molecules, atoms numbered as in the SMILES, hydrogens last)

## COC[C@H](O)[C@H](O)C[S@](C)=O

{"bond": "C1-O2", "length_angstrom": 1.410}
{"bond": "O2-C3", "length_angstrom": 1.415}
{"bond": "C3-C4", "length_angstrom": 1.512}
{"bond": "C4-O5", "length_angstrom": 1.417}
{"bond": "C4-C6", "length_angstrom": 1.518}
{"bond": "C6-O7", "length_angstrom": 1.409}
{"bond": "C6-C8", "length_angstrom": 1.524}
{"bond": "C8-S9", "length_angstrom": 1.807}
{"bond": "S9-C10", "length_angstrom": 1.793}
{"bond": "S9=O11", "length_angstrom": 1.496}
{"bond": "C1-H12", "length_angstrom": 1.093}
{"bond": "C1-H13", "length_angstrom": 1.086}
{"bond": "C1-H14", "length_angstrom": 1.094}
{"bond": "C3-H15", "length_angstrom": 1.097}
{"bond": "C3-H16", "length_angstrom": 1.092}
{"bond": "C4-H17", "length_angstrom": 1.096}
{"bond": "O5-H18", "length_angstrom": 0.962}
{"bond": "C6-H19", "length_angstrom": 1.096}
{"bond": "O7-H20", "length_angstrom": 0.970}
{"bond": "C8-H21", "length_angstrom": 1.090}
{"bond": "C8-H22", "length_angstrom": 1.090}
{"bond": "C10-H23", "length_angstrom": 1.087}
{"bond": "C10-H24", "length_angstrom": 1.087}
{"bond": "C10-H25", "length_angstrom": 1.088}

{"angle": "C1-O2-C3", "value_degrees": 111.8}
{"angle": "O2-C3-C4", "value_degrees": 106.5}
{"angle": "C3-C4-O5", "value_degrees": 110.3}
{"angle": "C3-C4-C6", "value_degrees": 111.2}
{"angle": "O5-C4-C6", "value_degrees": 107.2}
{"angle": "C4-C6-O7", "value_degrees": 107.4}
{"angle": "C4-C6-C8", "value_degrees": 110.1}
{"angle": "O7-C6-C8", "value_degrees": 111.3}
{"angle": "C6-C8-S9", "value_degrees": 112.6}
{"angle": "C8-S9-C10", "value_degrees": 98.2}
{"angle": "C8-S9-O11", "value_degrees": 106.4}
{"angle": "C10-S9-O11", "value_degrees": 106.0}

## COC[C@H](O)[C@@H](O)C[S@](C)=O

{"bond": "C1-O2", "length_angstrom": 1.409}
{"bond": "O2-C3", "length_angstrom": 1.410}
{"bond": "C3-C4", "length_angstrom": 1.518}
{"bond": "C4-O5", "length_angstrom": 1.413}
{"bond": "C4-C6", "length_angstrom": 1.524}
{"bond": "C6-O7", "length_angstrom": 1.416}
{"bond": "C6-C8", "length_angstrom": 1.525}
{"bond": "C8-S9", "length_angstrom": 1.803}
{"bond": "S9-C10", "length_angstrom": 1.790}
{"bond": "S9=O11", "length_angstrom": 1.495}
{"bond": "C1-H12", "length_angstrom": 1.086}
{"bond": "C1-H13", "length_angstrom": 1.094}
{"bond": "C1-H14", "length_angstrom": 1.094}
{"bond": "C3-H15", "length_angstrom": 1.096}
{"bond": "C3-H16", "length_angstrom": 1.095}
{"bond": "C4-H17", "length_angstrom": 1.091}
{"bond": "O5-H18", "length_angstrom": 0.964}
{"bond": "C6-H19", "length_angstrom": 1.095}
{"bond": "O7-H20", "length_angstrom": 0.971}
{"bond": "C8-H21", "length_angstrom": 1.090}
{"bond": "C8-H22", "length_angstrom": 1.092}
{"bond": "C10-H23", "length_angstrom": 1.088}
{"bond": "C10-H24", "length_angstrom": 1.089}
{"bond": "C10-H25", "length_angstrom": 1.087}

{"angle": "C1-O2-C3", "value_degrees": 111.5}
{"angle": "O2-C3-C4", "value_degrees": 108.2}
{"angle": "C3-C4-O5", "value_degrees": 110.1}
{"angle": "C3-C4-C6", "value_degrees": 111.3}
{"angle": "O5-C4-C6", "value_degrees": 110.1}
{"angle": "C4-C6-O7", "value_degrees": 105.7}
{"angle": "C4-C6-C8", "value_degrees": 110.9}
{"angle": "O7-C6-C8", "value_degrees": 110.8}
{"angle": "C6-C8-S9", "value_degrees": 109.2}
{"angle": "C8-S9-C10", "value_degrees": 97.1}
{"angle": "C8-S9-O11", "value_degrees": 106.0}
{"angle": "C10-S9-O11", "value_degrees": 106.5}

## COCCC(=O)[C@H](O)N(C)C

{"bond": "C1-O2", "length_angstrom": 1.410}
{"bond": "O2-C3", "length_angstrom": 1.411}
{"bond": "C3-C4", "length_angstrom": 1.516}
{"bond": "C4-C5", "length_angstrom": 1.508}
{"bond": "C5=O6", "length_angstrom": 1.213}
{"bond": "C5-C7", "length_angstrom": 1.526}
{"bond": "C7-O8", "length_angstrom": 1.405}
{"bond": "C7-N9", "length_angstrom": 1.441}
{"bond": "N9-C10", "length_angstrom": 1.457}
{"bond": "N9-C11", "length_angstrom": 1.456}
{"bond": "C1-H12", "length_angstrom": 1.094}
{"bond": "C1-H13", "length_angstrom": 1.086}
{"bond": "C1-H14", "length_angstrom": 1.094}
{"bond": "C3-H15", "length_angstrom": 1.095}
{"bond": "C3-H16", "length_angstrom": 1.096}
{"bond": "C4-H17", "length_angstrom": 1.090}
{"bond": "C4-H18", "length_angstrom": 1.087}
{"bond": "C7-H19", "length_angstrom": 1.095}
{"bond": "O8-H20", "length_angstrom": 0.967}
{"bond": "C10-H21", "length_angstrom": 1.095}
{"bond": "C10-H22", "length_angstrom": 1.088}
{"bond": "C10-H23", "length_angstrom": 1.090}
{"bond": "C11-H24", "length_angstrom": 1.096}
{"bond": "C11-H25", "length_angstrom": 1.089}
{"bond": "C11-H26", "length_angstrom": 1.089}

{"angle": "C1-O2-C3", "value_degrees": 111.7}
{"angle": "O2-C3-C4", "value_degrees": 107.4}
{"angle": "C3-C4-C5", "value_degrees": 109.1}
{"angle": "C4-C5-O6", "value_degrees": 122.0}
{"angle": "C4-C5-C7", "value_degrees": 118.2}
{"angle": "O6-C5-C7", "value_degrees": 119.8}
{"angle": "C5-C7-O8", "value_degrees": 109.6}
{"angle": "C5-C7-N9", "value_degrees": 109.6}
{"angle": "O8-C7-N9", "value_degrees": 114.3}
{"angle": "C7-N9-C10", "value_degrees": 112.6}
{"angle": "C7-N9-C11", "value_degrees": 111.2}
{"angle": "C10-N9-C11", "value_degrees": 110.5}

## C=C(B(O)O)c1n[nH]c(Cl)n1

{"bond": "C1=C2", "length_angstrom": 1.342}
{"bond": "C2-B3", "length_angstrom": 1.575}
{"bond": "B3-O4", "length_angstrom": 1.363}
{"bond": "B3-O5", "length_angstrom": 1.357}
{"bond": "C2-C6", "length_angstrom": 1.464}
{"bond": "C6:N7", "length_angstrom": 1.328}
{"bond": "N7:N8", "length_angstrom": 1.352}
{"bond": "N8:C9", "length_angstrom": 1.342}
{"bond": "C9-Cl10", "length_angstrom": 1.695}
{"bond": "C9:N11", "length_angstrom": 1.305}
{"bond": "N11:C6", "length_angstrom": 1.372}
{"bond": "C1-H12", "length_angstrom": 1.080}
{"bond": "C1-H13", "length_angstrom": 1.082}
{"bond": "O4-H14", "length_angstrom": 0.959}
{"bond": "O5-H15", "length_angstrom": 0.966}
{"bond": "N8-H16", "length_angstrom": 1.004}

{"angle": "C1-C2-B3", "value_degrees": 120.6}
{"angle": "C1-C2-C6", "value_degrees": 119.0}
{"angle": "B3-C2-C6", "value_degrees": 120.4}
{"angle": "C2-B3-O4", "value_degrees": 117.4}
{"angle": "C2-B3-O5", "value_degrees": 123.4}
{"angle": "O4-B3-O5", "value_degrees": 119.2}
{"angle": "C2-C6-N7", "value_degrees": 121.9}
{"angle": "C2-C6-N11", "value_degrees": 124.3}
{"angle": "N7-C6-N11", "value_degrees": 113.8}
{"angle": "C6-N7-N8", "value_degrees": 103.0}
{"angle": "N7-N8-C9", "value_degrees": 109.1}
{"angle": "N8-C9-Cl10", "value_degrees": 121.8}
{"angle": "N8-C9-N11", "value_degrees": 111.5}
{"angle": "Cl10-C9-N11", "value_degrees": 126.7}

## C=Cc1nncc(Cc2ncncc2OC(F)(F)F)n1

{"bond": "C1=C2", "length_angstrom": 1.334}
{"bond": "C2-C3", "length_angstrom": 1.465}
{"bond": "C3:N4", "length_angstrom": 1.335}
{"bond": "N4:N5", "length_angstrom": 1.334}
{"bond": "N5:C6", "length_angstrom": 1.322}
{"bond": "C6:C7", "length_angstrom": 1.403}
{"bond": "C7-C8", "length_angstrom": 1.506}
{"bond": "C8-C9", "length_angstrom": 1.504}
{"bond": "C9:N10", "length_angstrom": 1.335}
{"bond": "N10:C11", "length_angstrom": 1.333}
{"bond": "C11:N12", "length_angstrom": 1.331}
{"bond": "N12:C13", "length_angstrom": 1.333}
{"bond": "C13:C14", "length_angstrom": 1.385}
{"bond": "C14-O15", "length_angstrom": 1.388}
{"bond": "O15-C16", "length_angstrom": 1.356}
{"bond": "C16-F17", "length_angstrom": 1.328}
{"bond": "C16-F18", "length_angstrom": 1.315}
{"bond": "C16-F19", "length_angstrom": 1.335}
{"bond": "C7:N20", "length_angstrom": 1.317}
{"bond": "N20:C3", "length_angstrom": 1.348}
{"bond": "C14:C9", "length_angstrom": 1.391}
{"bond": "C1-H21", "length_angstrom": 1.080}
{"bond": "C1-H22", "length_angstrom": 1.080}
{"bond": "C2-H23", "length_angstrom": 1.080}
{"bond": "C6-H24", "length_angstrom": 1.081}
{"bond": "C8-H25", "length_angstrom": 1.088}
{"bond": "C8-H26", "length_angstrom": 1.087}
{"bond": "C11-H27", "length_angstrom": 1.081}
{"bond": "C13-H28", "length_angstrom": 1.081}

{"angle": "C1-C2-C3", "value_degrees": 123.2}
{"angle": "C2-C3-N4", "value_degrees": 115.7}
{"angle": "C2-C3-N20", "value_degrees": 118.7}
{"angle": "N4-C3-N20", "value_degrees": 125.6}
{"angle": "C3-N4-N5", "value_degrees": 118.6}
{"angle": "N4-N5-C6", "value_degrees": 118.4}
{"angle": "N5-C6-C7", "value_degrees": 121.7}
{"angle": "C6-C7-C8", "value_degrees": 121.3}
{"angle": "C6-C7-N20", "value_degrees": 120.1}
{"angle": "C8-C7-N20", "value_degrees": 118.5}
{"angle": "C7-C8-C9", "value_degrees": 110.3}
{"angle": "C8-C9-N10", "value_degrees": 117.9}
{"angle": "C8-C9-C14", "value_degrees": 122.1}
{"angle": "N10-C9-C14", "value_degrees": 119.9}

## N#CC/N=C/C=C/[N+](=O)[O-]

{"bond": "N1#C2", "length_angstrom": 1.155}
{"bond": "C2-C3", "length_angstrom": 1.467}
{"bond": "C3-N4", "length_angstrom": 1.454}
{"bond": "N4=C5", "length_angstrom": 1.273}
{"bond": "C5-C6", "length_angstrom": 1.456}
{"bond": "C6=C7", "length_angstrom": 1.331}
{"bond": "C7-N8", "length_angstrom": 1.455}
{"bond": "N8=O9", "length_angstrom": 1.220}
{"bond": "N8-O10", "length_angstrom": 1.225}
{"bond": "C3-H11", "length_angstrom": 1.090}
{"bond": "C3-H12", "length_angstrom": 1.095}
{"bond": "C5-H13", "length_angstrom": 1.094}
{"bond": "C6-H14", "length_angstrom": 1.080}
{"bond": "C7-H15", "length_angstrom": 1.078}

{"angle": "N1-C2-C3", "value_degrees": 178.8}
{"angle": "C2-C3-N4", "value_degrees": 110.1}
{"angle": "C3-N4-C5", "value_degrees": 116.1}
{"angle": "N4-C5-C6", "value_degrees": 119.7}
{"angle": "C5-C6-C7", "value_degrees": 120.9}
{"angle": "C6-C7-N8", "value_degrees": 120.8}
{"angle": "C7-N8-O9", "value_degrees": 118.8}
{"angle": "C7-N8-O10", "value_degrees": 115.5}
{"angle": "O9-N8-O10", "value_degrees": 125.7}